Calculated positions (bohr), a relaxed molecule. Atoms in no particular order

H1: at (2.723, -4.773, -2.670)
H2: at (-0.903, 2.365, -3.724)
H3: at (4.159, -1.186, 1.428)
H4: at (-1.724, -0.484, -5.240)
C5: at (0.917, -4.695, -1.680)
H6: at (1.473, 0.440, -5.036)
H7: at (-2.952, -2.390, 2.511)
H8: at (-3.784, 0.535, 1.148)
H9: at (-4.555, -2.306, -0.408)
C10: at (0.532, 4.225, 1.943)
H11: at (1.104, -5.794, 0.055)
H12: at (-0.850, 3.730, 0.508)
S13: at (-1.063, 4.742, 4.949)
C14: at (2.576, 2.293, 2.160)
C15: at (2.531, 0.013, 1.055)
H16: at (-0.492, -5.625, -2.863)
Si17: at (-0.013, -1.365, -0.982)
C18: at (-3.110, -1.367, 0.726)
H19: at (4.146, 2.833, 3.364)
H20: at (1.312, 6.070, 1.464)
C21: at (-0.322, 0.412, -4.022)
H22: at (-1.708, 2.325, 5.316)

Bonds of each atom but hydrogen, with their lengths:
C5: H1 2.061, H11 2.062, H16 2.061, Si17 3.527
C10: H12 2.053, S13 3.442, C14 2.821, H20 2.060
S13: C10 3.442, H22 2.528
C14: C10 2.821, C15 2.534, H19 2.051
C15: H3 2.056, C14 2.534, Si17 3.538
Si17: C5 3.527, C15 3.538, C18 3.537, C21 3.535
C18: H7 2.063, H8 2.062, H9 2.063, Si17 3.537
C21: H2 2.059, H4 2.062, H6 2.062, Si17 3.535

Double bond: C14=C15

SMILES: C[Si](C)(C)/C=C\CS

Atoms in the order of the SMILES: C5, Si17, C18, C21, C15, C14, C10, S13